# Conformers (calculated, isolated molecules, atoms numbered as in the SMILES, hydrogens last, machine-learned potential, ±0.4 kJ/mol)

## CC(=S)OCCO

conformer,shape,ΔE (kJ/mol)
1,C1-C2-O4-C5 179°; C2-O4-C5-C6 -180°; O4-C5-C6-O7 64°; C5-C6-O7-H15 -59°,0.0
2,C1-C2-O4-C5 179°; C2-O4-C5-C6 -89°; O4-C5-C6-O7 -63°; C5-C6-O7-H15 60°,3.7
3,C1-C2-O4-C5 -179°; C2-O4-C5-C6 -97°; O4-C5-C6-O7 59°; C5-C6-O7-H15 36°,4.9
4,C1-C2-O4-C5 179°; C2-O4-C5-C6 -177°; O4-C5-C6-O7 71°; C5-C6-O7-H15 -172°,6.6
5,C1-C2-O4-C5 179°; C2-O4-C5-C6 -84°; O4-C5-C6-O7 -68°; C5-C6-O7-H15 169°,7.4

## CC(=S)OCCl

conformer,shape,ΔE (kJ/mol)
1,C1-C2-O4-C5 -177°; C2-O4-C5-Cl6 84°,0.0
2,C1-C2-O4-C5 179°; C2-O4-C5-Cl6 -177°,3.4
3,C1-C2-O4-C5 -9°; C2-O4-C5-Cl6 -79°,27.4

## CC(=S)OCP(C)C

conformer,shape,ΔE (kJ/mol)
1,C1-C2-O4-C5 180°; C2-O4-C5-P6 176°; O4-C5-P6-C7 50°,0.0
2,C1-C2-O4-C5 -178°; C2-O4-C5-P6 107°; O4-C5-P6-C7 -50°,0.7
3,C1-C2-O4-C5 -180°; C2-O4-C5-P6 -178°; O4-C5-P6-C7 -176°,4.2
4,C1-C2-O4-C5 178°; C2-O4-C5-P6 -85°; O4-C5-P6-C7 171°,5.7
5,C1-C2-O4-C5 1°; C2-O4-C5-P6 180°; O4-C5-P6-C7 -51°,27.8

## CC(=S)OC[SiH3]

conformer,shape,ΔE (kJ/mol)
1,C1-C2-O4-C5 180°; C2-O4-C5-Si6 -176°,0.0
2,C1-C2-O4-C5 180°; C2-O4-C5-Si6 -88°,1.7
3,C1-C2-O4-C5 0°; C2-O4-C5-Si6 -180°,31.9